Computed bond lengths and angles (isolated molecules, atoms numbered as in the SMILES, hydrogens last):

CCO[C@H]1CCC[C@H]2NCN[C@@H](N[C@H]3CCO[C@@H]3CO)[C@H]21

| bond | length (Å) |
| --- | --- |
| C1-C2 | 1.509 |
| C2-O3 | 1.417 |
| O3-C4 | 1.423 |
| C4-C5 | 1.523 |
| C5-C6 | 1.522 |
| C6-C7 | 1.522 |
| C7-C8 | 1.523 |
| C8-N9 | 1.465 |
| N9-C10 | 1.454 |
| C10-N11 | 1.456 |
| N11-C12 | 1.458 |
| C12-N13 | 1.455 |
| N13-C14 | 1.458 |
| C14-C15 | 1.523 |
| C15-C16 | 1.523 |
| C16-O17 | 1.440 |
| O17-C18 | 1.424 |
| C18-C19 | 1.513 |
| C19-O20 | 1.414 |
| C12-C21 | 1.543 |
| C21-C4 | 1.544 |
| C21-C8 | 1.545 |
| C18-C14 | 1.521 |
| C1-H22 | 1.090 |
| C1-H23 | 1.089 |
| C1-H24 | 1.089 |
| C2-H25 | 1.095 |
| C2-H26 | 1.096 |
| C4-H27 | 1.100 |
| C5-H28 | 1.091 |
| C5-H29 | 1.090 |
| C6-H30 | 1.095 |
| C6-H31 | 1.090 |
| C7-H32 | 1.090 |
| C7-H33 | 1.091 |
| C8-H34 | 1.095 |
| N9-H35 | 1.013 |
| C10-H36 | 1.088 |
| C10-H37 | 1.089 |
| N11-H38 | 1.012 |
| C12-H39 | 1.100 |
| N13-H40 | 1.012 |
| C14-H41 | 1.097 |
| C15-H42 | 1.086 |
| C15-H43 | 1.091 |
| C16-H44 | 1.091 |
| C16-H45 | 1.089 |
| C18-H46 | 1.100 |
| C19-H47 | 1.091 |
| C19-H48 | 1.094 |
| O20-H49 | 0.962 |
| C21-H50 | 1.097 |

| angle | value (degrees) |
| --- | --- |
| C1-C2-O3 | 107.9 |
| C2-O3-C4 | 114.3 |
| O3-C4-C5 | 106.4 |
| O3-C4-C21 | 111.8 |
| C5-C4-C21 | 115.2 |
| C4-C5-C6 | 112.1 |
| C5-C6-C7 | 110.5 |
| C6-C7-C8 | 109.7 |
| C7-C8-N9 | 110.9 |
| C7-C8-C21 | 113.1 |
| N9-C8-C21 | 112.6 |
| C8-N9-C10 | 112.5 |
| N9-C10-N11 | 115.8 |
| C10-N11-C12 | 112.5 |

CCO[C@H]1CCC[C@H]2NSC[C@@H]21

| bond | length (Å) |
| --- | --- |
| C1-C2 | 1.509 |
| C2-O3 | 1.415 |
| O3-C4 | 1.415 |
| C4-C5 | 1.528 |
| C5-C6 | 1.529 |
| C6-C7 | 1.529 |
| C7-C8 | 1.514 |
| C8-N9 | 1.461 |
| N9-S10 | 1.731 |
| S10-C11 | 1.840 |
| C11-C12 | 1.523 |
| C12-C4 | 1.514 |
| C12-C8 | 1.532 |
| C1-H13 | 1.088 |
| C1-H14 | 1.088 |
| C1-H15 | 1.089 |
| C2-H16 | 1.094 |
| C2-H17 | 1.097 |
| C4-H18 | 1.102 |
| C5-H19 | 1.094 |
| C5-H20 | 1.090 |
| C6-H21 | 1.094 |
| C6-H22 | 1.090 |
| C7-H23 | 1.090 |
| C7-H24 | 1.095 |
| C8-H25 | 1.096 |
| N9-H26 | 1.016 |
| C11-H27 | 1.086 |
| C11-H28 | 1.089 |
| C12-H29 | 1.096 |

| angle | value (degrees) |
| --- | --- |
| C1-C2-O3 | 107.9 |
| C2-O3-C4 | 114.1 |
| O3-C4-C5 | 112.7 |
| O3-C4-C12 | 107.6 |
| C5-C4-C12 | 109.2 |
| C4-C5-C6 | 111.8 |
| C5-C6-C7 | 112.3 |
| C6-C7-C8 | 108.9 |
| C7-C8-N9 | 114.2 |
| C7-C8-C12 | 111.1 |
| N9-C8-C12 | 106.8 |
| C8-N9-S10 | 105.4 |
| N9-S10-C11 | 95.9 |
| S10-C11-C12 | 104.1 |

CCO[C@H]1CCC[C@@H]2NSC[C@H]21

| bond | length (Å) |
| --- | --- |
| C1-C2 | 1.509 |
| C2-O3 | 1.415 |
| O3-C4 | 1.418 |
| C4-C5 | 1.531 |
| C5-C6 | 1.528 |
| C6-C7 | 1.530 |
| C7-C8 | 1.515 |
| C8-N9 | 1.461 |
| N9-S10 | 1.730 |
| S10-C11 | 1.839 |
| C11-C12 | 1.524 |
| C12-C4 | 1.521 |
| C12-C8 | 1.533 |
| C1-H13 | 1.089 |
| C1-H14 | 1.088 |
| C1-H15 | 1.088 |
| C2-H16 | 1.097 |
| C2-H17 | 1.095 |
| C4-H18 | 1.098 |
| C5-H19 | 1.094 |
| C5-H20 | 1.091 |
| C6-H21 | 1.090 |
| C6-H22 | 1.092 |
| C7-H23 | 1.090 |
| C7-H24 | 1.096 |
| C8-H25 | 1.093 |
| N9-H26 | 1.016 |
| C11-H27 | 1.087 |
| C11-H28 | 1.088 |
| C12-H29 | 1.096 |

| angle | value (degrees) |
| --- | --- |
| C1-C2-O3 | 107.9 |
| C2-O3-C4 | 114.1 |
| O3-C4-C5 | 112.2 |
| O3-C4-C12 | 107.2 |
| C5-C4-C12 | 108.6 |
| C4-C5-C6 | 112.0 |
| C5-C6-C7 | 112.0 |
| C6-C7-C8 | 109.2 |
| C7-C8-N9 | 113.9 |
| C7-C8-C12 | 110.9 |
| N9-C8-C12 | 106.7 |
| C8-N9-S10 | 105.3 |
| N9-S10-C11 | 95.9 |
| S10-C11-C12 | 104.1 |

CCO[C@H]1CCC[C@@H]2NSC[C@@H]21

| bond | length (Å) |
| --- | --- |
| C1-C2 | 1.509 |
| C2-O3 | 1.416 |
| O3-C4 | 1.417 |
| C4-C5 | 1.522 |
| C5-C6 | 1.524 |
| C6-C7 | 1.525 |
| C7-C8 | 1.521 |
| C8-N9 | 1.467 |
| N9-S10 | 1.724 |
| S10-C11 | 1.838 |
| C11-C12 | 1.529 |
| C12-C4 | 1.525 |
| C12-C8 | 1.542 |
| C1-H13 | 1.088 |
| C1-H14 | 1.089 |
| C1-H15 | 1.088 |
| C2-H16 | 1.097 |
| C2-H17 | 1.095 |
| C4-H18 | 1.101 |
| C5-H19 | 1.094 |
| C5-H20 | 1.090 |
| C6-H21 | 1.094 |
| C6-H22 | 1.090 |
| C7-H23 | 1.093 |
| C7-H24 | 1.090 |
| C8-H25 | 1.092 |
| N9-H26 | 1.014 |
| C11-H27 | 1.087 |
| C11-H28 | 1.087 |
| C12-H29 | 1.093 |

| angle | value (degrees) |
| --- | --- |
| C1-C2-O3 | 108.1 |
| C2-O3-C4 | 113.8 |
| O3-C4-C5 | 112.0 |
| O3-C4-C12 | 106.8 |
| C5-C4-C12 | 111.4 |
| C4-C5-C6 | 110.7 |
| C5-C6-C7 | 110.4 |
| C6-C7-C8 | 112.6 |
| C7-C8-N9 | 111.8 |
| C7-C8-C12 | 113.7 |
| N9-C8-C12 | 107.1 |
| C8-N9-S10 | 106.2 |
| N9-S10-C11 | 95.7 |
| S10-C11-C12 | 105.1 |

CCO[C@H]1CCC[C@H]2OCC[C@H]3CON(C(C)C)[C@@]321

| bond | length (Å) |
| --- | --- |
| C1-C2 | 1.510 |
| C2-O3 | 1.416 |
| O3-C4 | 1.424 |
| C4-C5 | 1.522 |
| C5-C6 | 1.531 |
| C6-C7 | 1.539 |
| C7-C8 | 1.515 |
| C8-O9 | 1.428 |
| O9-C10 | 1.420 |
| C10-C11 | 1.526 |
| C11-C12 | 1.514 |
| C12-C13 | 1.519 |
| C13-O14 | 1.448 |
| O14-N15 | 1.450 |
| N15-C16 | 1.483 |
| C16-C17 | 1.522 |
| C16-C18 | 1.524 |
| N15-C19 | 1.489 |
| C19-C4 | 1.563 |
| C19-C8 | 1.533 |
| C19-C12 | 1.532 |
| C1-H20 | 1.089 |
| C1-H21 | 1.089 |
| C1-H22 | 1.089 |
| C2-H23 | 1.094 |
| C2-H24 | 1.096 |
| C4-H25 | 1.094 |
| C5-H26 | 1.092 |
| C5-H27 | 1.086 |
| C6-H28 | 1.089 |
| C6-H29 | 1.091 |
| C7-H30 | 1.090 |
| C7-H31 | 1.090 |
| C8-H32 | 1.097 |
| C10-H33 | 1.098 |
| C10-H34 | 1.088 |
| C11-H35 | 1.088 |
| C11-H36 | 1.092 |
| C12-H37 | 1.095 |
| C13-H38 | 1.086 |
| C13-H39 | 1.093 |
| C16-H40 | 1.097 |
| C17-H41 | 1.090 |
| C17-H42 | 1.089 |
| C17-H43 | 1.086 |
| C18-H44 | 1.090 |
| C18-H45 | 1.090 |
| C18-H46 | 1.086 |

| angle | value (degrees) |
| --- | --- |
| C1-C2-O3 | 108.1 |
| C2-O3-C4 | 113.0 |
| O3-C4-C5 | 107.9 |
| O3-C4-C19 | 111.8 |
| C5-C4-C19 | 115.1 |
| C4-C5-C6 | 113.4 |
| C5-C6-C7 | 113.0 |
| C6-C7-C8 | 111.9 |
| C7-C8-O9 | 106.0 |
| C7-C8-C19 | 112.1 |
| O9-C8-C19 | 109.4 |
| C8-O9-C10 | 116.4 |
| O9-C10-C11 | 112.5 |
| C10-C11-C12 | 104.8 |

CCO[C@H]1CCC[C@H]2OCC[C@@H]3CON(C(C)C)[C@]321

| bond | length (Å) |
| --- | --- |
| C1-C2 | 1.509 |
| C2-O3 | 1.427 |
| O3-C4 | 1.416 |
| C4-C5 | 1.534 |
| C5-C6 | 1.533 |
| C6-C7 | 1.534 |
| C7-C8 | 1.510 |
| C8-O9 | 1.414 |
| O9-C10 | 1.436 |
| C10-C11 | 1.555 |
| C11-C12 | 1.511 |
| C12-C13 | 1.501 |
| C13-O14 | 1.448 |
| O14-N15 | 1.479 |
| N15-C16 | 1.473 |
| C16-C17 | 1.524 |
| C16-C18 | 1.527 |
| N15-C19 | 1.477 |
| C19-C4 | 1.557 |
| C19-C8 | 1.546 |
| C19-C12 | 1.529 |
| C1-H20 | 1.089 |
| C1-H21 | 1.089 |
| C1-H22 | 1.088 |
| C2-H23 | 1.088 |
| C2-H24 | 1.094 |
| C4-H25 | 1.094 |
| C5-H26 | 1.090 |
| C5-H27 | 1.091 |
| C6-H28 | 1.090 |
| C6-H29 | 1.093 |
| C7-H30 | 1.088 |
| C7-H31 | 1.090 |
| C8-H32 | 1.099 |
| C10-H33 | 1.094 |
| C10-H34 | 1.088 |
| C11-H35 | 1.090 |
| C11-H36 | 1.091 |
| C12-H37 | 1.087 |
| C13-H38 | 1.088 |
| C13-H39 | 1.090 |
| C16-H40 | 1.090 |
| C17-H41 | 1.089 |
| C17-H42 | 1.089 |
| C17-H43 | 1.089 |
| C18-H44 | 1.090 |
| C18-H45 | 1.090 |
| C18-H46 | 1.088 |

| angle | value (degrees) |
| --- | --- |
| C1-C2-O3 | 106.6 |
| C2-O3-C4 | 119.0 |
| O3-C4-C5 | 113.0 |
| O3-C4-C19 | 115.9 |
| C5-C4-C19 | 107.6 |
| C4-C5-C6 | 114.4 |
| C5-C6-C7 | 113.0 |
| C6-C7-C8 | 105.3 |
| C7-C8-O9 | 116.4 |
| C7-C8-C19 | 114.9 |
| O9-C8-C19 | 111.8 |
| C8-O9-C10 | 108.8 |
| O9-C10-C11 | 113.1 |
| C10-C11-C12 | 104.5 |